Reaction thermochemistry (computed, gas phase, 298.15 K, from a machine-learned potential, ±0.6 kcal/mol):

reaction	heat of reaction (kcal/mol)
CC(=O)OC1C=C1S + hydrogen bromide (Br) ⇌ CC(=O)OC1C(S)C1Br	-26.3
CC(=O)OC1C=C1S + water (O) ⇌ CC(=O)OC1C(O)C1S	-21.9
CC(=O)OC1C=C1S + hydrogen ([H][H]) ⇌ CC(=O)OC1CC1S	-43.5
CC(=O)OC1C=C1S + hydrogen chloride (Cl) ⇌ CC(=O)OC1CC1(S)Cl	-26.4
CN(c1ccccc1S(N)(=O)=O)C(F)F + nitric acid (O[N+](=O)[O-]) ⇌ CN(c1c([N+](=O)[O-])cccc1S(N)(=O)=O)C(F)F + water (O)	-21.5
CN(c1ccccc1S(N)(=O)=O)C(F)F + nitric acid (O[N+](=O)[O-]) ⇌ CN(c1cccc([N+](=O)[O-])c1S(N)(=O)=O)C(F)F + water (O)	-16.5
CN(c1ccccc1S(N)(=O)=O)C(F)F + chlorine (ClCl) ⇌ NS(=O)(=O)c1ccccc1N(CCl)C(F)F + hydrogen chloride (Cl)	-29.3
CN(c1ccccc1S(N)(=O)=O)C(F)F + chlorine (ClCl) ⇌ CN(c1ccccc1S(N)(=O)=O)C(F)(F)Cl + hydrogen chloride (Cl)	-27.2
COC(C)(O)CO + chlorine (ClCl) ⇌ COC(O)(CO)CCl + hydrogen chloride (Cl)	-25.2
COC(C)(O)CO ⇌ C=C(CO)OC + water (O)	18.8
COC(C)(O)CO + methane (C) ⇌ methanol (CO) + COC(C)(C)O	8.2
COC(C)(O)CO ⇌ COC(C)(O)C=O + hydrogen ([H][H])	21.6
CC#CC1CC1S + hydrogen ([H][H]) ⇌ CC#CCCCS	-35.4
CC#CC1CC1S + hydrogen ([H][H]) ⇌ CC#CCC(C)S	-37.1
CC#CC1CC1S + chlorine (ClCl) ⇌ CC#CC1(Cl)CC1S + hydrogen chloride (Cl)	-25.8
CC#CC1CC1S + methane (C) ⇌ C#CC1CC1S + ethane (CC)	6.9
COc1ccc2ccc(CO)nc2c1 + chlorine (ClCl) ⇌ COc1ccc2ccc(C(O)Cl)nc2c1 + hydrogen chloride (Cl)	-33.4
COc1ccc2ccc(CO)nc2c1 + methane (C) ⇌ methanol (CO) + COc1ccc2ccc(C)nc2c1	7.3
COc1ccc2ccc(CO)nc2c1 + chlorine (ClCl) ⇌ COc1cc(Cl)c2ccc(CO)nc2c1 + hydrogen chloride (Cl)	-28.9
COc1ccc2ccc(CO)nc2c1 + nitric acid (O[N+](=O)[O-]) ⇌ COc1cc([N+](=O)[O-])c2ccc(CO)nc2c1 + water (O)	-26.1
CC(=O)OCC(=O)NCC#N + water (O) ⇌ acetic acid (CC(=O)O) + N#CCNC(=O)CO	2.1
CC(=O)OCC(=O)NCC#N + chlorine (ClCl) ⇌ CC(=O)OCC(=O)NC(Cl)C#N + hydrogen chloride (Cl)	-25.0
CC(=O)OCC(=O)NCC#N + water (O) ⇌ CC(=O)OCC(=O)O + N#CCN	4.5
CC(=O)OCC(=O)NCC#N + methane (C) ⇌ ethyl acetate (CCOC(C)=O) + N#CCNC=O	7.0